# Reaction enthalpies from bond strengths (computed, gas phase, 298.15 K, bond dissociation enthalpies in kcal/mol, from a machine-learned potential, ±0.7 kcal/mol)

CN(C)c1cccc2ccc(C(N)=O)cc12 + chlorine, ClCl -> CN(C)c1cccc2ccc(Cl)cc12 + NC(=O)Cl
Broken: C-C in CN(C)c1cccc2ccc(C(N)=O)cc12 101.3, Cl-Cl in chlorine, ClCl 57.8
Formed: C-Cl in CN(C)c1cccc2ccc(Cl)cc12 97.1, C-Cl in NC(=O)Cl 84.4
ΔH = 159.1 - 181.5 = -22.4 kcal/mol